**Bond lengths and angles of COc1ccc([C@H]2C=CCC[C@H]2CC#N)cc1, calculated (isolated molecules, atoms numbered as in the SMILES, hydrogens last)**

| bond | length (Å) |
| --- | --- |
| C1-O2 | 1.414 |
| O2-C3 | 1.359 |
| C3:C4 | 1.396 |
| C4:C5 | 1.384 |
| C5:C6 | 1.400 |
| C6-C7 | 1.518 |
| C7-C8 | 1.505 |
| C8=C9 | 1.334 |
| C9-C10 | 1.501 |
| C10-C11 | 1.525 |
| C11-C12 | 1.523 |
| C12-C13 | 1.531 |
| C13-C14 | 1.463 |
| C14#N15 | 1.157 |
| C6:C16 | 1.391 |
| C16:C17 | 1.395 |
| C17:C3 | 1.391 |
| C12-C7 | 1.545 |

| angle | value (degrees) |
| --- | --- |
| C1-O2-C3 | 116.8 |
| O2-C3-C4 | 115.9 |
| O2-C3-C17 | 124.5 |
| C4-C3-C17 | 119.6 |
| C3-C4-C5 | 120.2 |
| C4-C5-C6 | 121.3 |
| C5-C6-C7 | 122.1 |
| C5-C6-C16 | 117.7 |
| C7-C6-C16 | 120.3 |
| C6-C7-C8 | 111.4 |
| C6-C7-C12 | 114.0 |
| C8-C7-C12 | 109.8 |
| C7-C8-C9 | 124.1 |
| C8-C9-C10 | 123.7 |